Vibrations (calculated, gas phase, harmonic)

C=C(/C=C\F)CC(C)=O, C7H9FO:

Harmonic vibrations (cm^-1): 63, 79, 82, 134, 143, 216, 300, 333, 384, 434, 476, 544, 643, 710, 732, 800, 841, 859, 883, 914, 931, 971, 1011, 1038, 1071, 1192, 1219, 1267, 1326, 1359, 1396, 1421, 1450, 1472, 1477, 1488, 1658, 1714, 1784, 3041, 3045, 3092, 3116, 3150, 3164, 3186, 3237, 3242
Zero-point energy: 90.2 kcal/mol
Entropy at 298.15 K (vibrations below 60 cm^-1 counted as 60): 408.3 J/(mol K)
Rotational constants (GHz): 2.002, 1.496, 1.040

C=C(/C=C/F)CN, C5H8FN:

Harmonic vibrations (cm^-1): 111, 146, 167, 194, 259, 302, 377, 466, 542, 630, 726, 840, 852, 869, 916, 943, 996, 1032, 1083, 1146, 1184, 1268, 1300, 1340, 1361, 1426, 1460, 1519, 1654, 1660, 1712, 3008, 3058, 3147, 3179, 3238, 3247, 3501, 3589
Zero-point energy: 77.8 kcal/mol
Entropy at 298.15 K (vibrations below 60 cm^-1 counted as 60): 359.1 J/(mol K)
Rotational constants (GHz): 3.860, 1.705, 1.248

C=C(/C=C\F)CN, C5H8FN:

Harmonic vibrations (cm^-1): 78, 145, 192, 225, 285, 344, 412, 434, 653, 719, 729, 804, 816, 902, 911, 921, 936, 982, 1059, 1109, 1178, 1270, 1332, 1369, 1397, 1415, 1460, 1501, 1649, 1662, 1710, 3061, 3111, 3145, 3177, 3233, 3236, 3512, 3602
Zero-point energy: 78.2 kcal/mol
Entropy at 298.15 K (vibrations below 60 cm^-1 counted as 60): 355.6 J/(mol K)
Rotational constants (GHz): 3.482, 2.315, 1.517

C=C(/C=C\F)P(C)C, C6H10FP:

Harmonic vibrations (cm^-1): 66, 95, 147, 178, 183, 252, 258, 278, 328, 358, 391, 582, 598, 692, 704, 728, 765, 803, 835, 888, 912, 922, 930, 941, 969, 1064, 1245, 1290, 1314, 1328, 1398, 1448, 1468, 1473, 1478, 1487, 1615, 1705, 3027, 3034, 3116, 3118, 3128, 3141, 3149, 3167, 3229, 3243
Zero-point energy: 90.7 kcal/mol
Entropy at 298.15 K (vibrations below 60 cm^-1 counted as 60): 403.9 J/(mol K)
Rotational constants (GHz): 2.433, 1.369, 0.998

C=C(/C=C\F)c1ccco1, C8H7FO:

Harmonic vibrations (cm^-1): 31, 63, 149, 178, 218, 316, 384, 462, 551, 587, 605, 677, 744, 755, 790, 812, 822, 879, 900, 920, 922, 932, 959, 1035, 1078, 1110, 1127, 1201, 1256, 1276, 1331, 1414, 1433, 1458, 1534, 1605, 1666, 1716, 3178, 3192, 3231, 3261, 3272, 3278, 3293
Zero-point energy: 80.9 kcal/mol
Entropy at 298.15 K (vibrations below 60 cm^-1 counted as 60): 390.8 J/(mol K)
Rotational constants (GHz): 3.926, 0.720, 0.622